Computed conformers of c1ccc([C@H]2[C@H]3CCC[C@H]32)cc1 (gas phase, atoms numbered as in the SMILES, hydrogens last, from a machine-learned potential, ±0.4 kJ/mol)

conformer,shape,relative energy (kJ/mol)
1,C3-C4-C5-C6 54°,0.0
2,C3-C4-C5-C6 55°,14.5
3,C3-C4-C5-C6 141°,23.9